**Computed bonds broken and formed (gas phase, 298.15 K, bond dissociation enthalpies in kJ/mol, from a machine-learned potential, ±3 kJ/mol)**

CC(=O)OCOC(=O)C(N)c1ccccc1 + N → CC(N)=O + NC(C(=O)OCO)c1ccccc1; broken C-O in CC(=O)OCOC(=O)C(N)c1ccccc1 402.4, N-H in N 448.6; formed C-N in CC(N)=O 410.2, O-H in NC(C(=O)OCO)c1ccccc1 449.4; ΔH 851.0 - 859.6 = -8.6 kJ/mol

CCc1cc(C(=O)OC)cc(C(C)(C)C)n1 + O → CCc1cc(C(=O)O)cc(C(C)(C)C)n1 + CO; broken C-O in CCc1cc(C(=O)OC)cc(C(C)(C)C)n1 423.5, O-H in O 496.4; formed C-O in CCc1cc(C(=O)O)cc(C(C)(C)C)n1 460.3, O-H in CO 438.1; ΔH 919.9 - 898.4 = 21.5 kJ/mol